Vibrations (calculated, gas phase, harmonic)

**O=P(O)(O)O[P@](=O)(O)OCC1CC1, C4H10O7P2**

Vibrational wavenumbers, cm⁻¹: 37, 44, 64, 99, 121, 153, 193, 225, 254, 276, 291, 312, 346, 372, 400, 422, 451, 489, 502, 545, 564, 597, 635, 775, 782, 814, 851, 859, 924, 925, 940, 961, 990, 1003, 1042, 1052, 1077, 1090, 1095, 1138, 1166, 1183, 1205, 1217, 1229, 1292, 1313, 1315, 1387, 1448, 1477, 1510, 1522, 3075, 3141, 3149, 3154, 3180, 3238, 3251, 3552, 3606, 3854
Zero-point energy: 443.7 kJ/mol
Entropy at 298.15 K (vibrations below 60 cm^-1 counted as 60): 490.3 J/(mol K)
Rotational constants (GHz): 1.065, 0.482, 0.390

**O=P(O)(O)O[P@](=O)(O)OCC1CCC1, C5H12O7P2**

Vibrational wavenumbers, cm⁻¹: 8, 33, 57, 84, 114, 142, 157, 174, 217, 253, 276, 293, 317, 332, 386, 392, 426, 444, 468, 496, 533, 551, 609, 636, 669, 768, 777, 826, 878, 896, 920, 927, 934, 947, 958, 982, 988, 996, 1063, 1077, 1100, 1113, 1163, 1181, 1189, 1193, 1241, 1258, 1265, 1279, 1288, 1311, 1315, 1327, 1373, 1435, 1484, 1492, 1513, 1523, 3055, 3062, 3073, 3076, 3091, 3116, 3118, 3127, 3141, 3553, 3599, 3855
Zero-point energy: 519.9 kJ/mol
Entropy at 298.15 K (vibrations below 60 cm^-1 counted as 60): 511.9 J/(mol K)
Rotational constants (GHz): 1.386, 0.263, 0.251